**Calculated geometry (gas phase, Å, at the energy minimum)**

Cc1nc(/N=N/c2cnnc(N)c2)cc2cnncc12, C12H10N8:

Rotational constants (GHz): 0.994, 0.135, 0.120

30
Cc1nc(/N=N/c2cnnc(N)c2)cc2cnncc12
C 1.2756 -2.5518 -0.0644
C 0.4101 -0.3505 -0.1919
C 2.3747 -0.7744 -1.3078
C 3.4911 -0.2683 -2.1684
H 4.1699 -2.8565 -1.7974
N -1.2485 0.4667 1.0668
N 1.4213 0.0732 -0.9845
H 0.4986 -4.3113 0.9551
H -4.4291 5.1627 0.5793
C -3.1358 1.2364 2.3292
N -0.5519 0.6752 0.0501
C 2.3409 -2.1276 -0.8643
H -3.0799 0.3292 2.9130
H 3.5578 -0.8375 -3.0954
N -3.5388 4.7371 0.3825
C 3.3151 -3.1079 -1.1834
H -3.2318 4.8245 -0.5693
C -3.3700 3.5082 0.9749
N -4.2247 3.2235 1.9642
N -4.1008 2.0876 2.6444
H 3.3113 0.7755 -2.4036
N 2.2274 -4.7678 0.0006
H -0.5657 -1.9049 0.9079
C -2.2285 1.4750 1.2934
N 3.2698 -4.3538 -0.7811
C 0.2757 -1.6305 0.2897
C -2.3319 2.6498 0.5889
H -1.6441 2.8930 -0.2076
C 1.2934 -3.9163 0.3343
H 4.4486 -0.3588 -1.6556

Sc1nc(C[C@]23CCCC[C@@H]2OCN3)cc2ncccc12, C16H19N3OS:

Rotational constants (GHz): 0.536, 0.183, 0.144

40
Sc1nc(C[C@]23CCCC[C@@H]2OCN3)cc2ncccc12
C -1.7498 2.6242 2.0554
C 0.7359 1.9450 2.0160
H -2.1650 -0.0811 0.1521
N 0.3797 -3.0842 -2.9138
C -0.3691 -1.5354 -1.2550
C 1.5056 -2.9960 -0.7574
C -0.7007 1.4891 0.0403
C -1.6309 2.5836 0.5555
H -1.1619 0.0304 1.5875
H -1.1205 -1.1825 -1.9441
C 2.2385 -4.5449 -2.4232
H -0.4433 2.3709 -1.7684
H 0.6068 0.9495 2.4437
C 1.2173 -4.0359 -3.2574
H -2.9854 1.0052 -1.6825
H 1.7218 2.2885 2.3324
H -0.0619 3.9240 2.3050
H -0.3170 2.8544 3.6666
H 2.8839 -5.3318 -2.7840
H 0.9996 2.7815 0.0338
C 1.5412 -2.3630 0.5188
H 1.0931 -4.4416 -4.2543
C -0.3291 2.8989 2.5774
S 2.7707 -2.8784 1.6781
H -2.1433 1.6839 2.4412
H -1.1837 3.5406 0.2390
C -1.1468 0.0871 0.5026
C -0.2469 -1.0033 0.0024
H 3.1519 -4.3861 -0.4977
H 1.4274 1.0757 0.1506
C 0.7106 1.8262 0.4844
C 0.5148 -2.5566 -1.6637
H -2.4286 3.4167 2.3704
O -2.8235 2.3725 -0.1764
C -2.3962 1.8959 -1.4668
H 2.3583 -2.0142 2.6103
N 0.7123 -1.4182 0.8854
N -0.9672 1.5844 -1.4036
H -2.5823 2.6475 -2.2343
C 2.3834 -4.0222 -1.1665

NCCOC(=O)O, C3H7NO3:

Rotational constants (GHz): 6.410, 1.421, 1.241

14
NCCOC(=O)O
H 0.7712 -2.1720 0.9847
O -0.2623 0.7884 -0.0421
O -2.4593 0.9295 -0.5419
H -1.1881 -0.6983 1.0596
H -1.8760 3.0986 -0.9940
H 1.9964 -0.0969 -0.6699
H 1.2211 -0.5753 1.5856
C -0.4468 -0.6078 0.2680
H -0.8018 -1.1197 -0.6236
C -1.3627 1.4105 -0.4406
N 1.8348 -1.0628 -0.4176
O -1.0533 2.6848 -0.7139
C 0.8981 -1.1284 0.6968
H 2.7286 -1.4506 -0.1511